**Geometry (calculated, gas phase, Å, at the energy minimum)**

Cn1cc(B(O)O)nc1O[C@@](C)(CF)P(C)C, C9H17BFN2O3P

34
Cn1cc(B(O)O)nc1O[C@@](C)(CF)P(C)C C9H17BFN2O3P
H -2.50 -1.80 -2.71
H -2.99 0.24 0.66
H -0.49 -1.28 3.69
P -1.94 0.78 -1.46
C -2.33 1.04 0.32
C 1.51 -0.11 2.33
H -2.87 1.99 0.40
H -1.45 -1.63 2.24
H -0.15 1.88 -2.66
N 0.44 -0.84 1.89
C -1.06 -0.89 -1.40
H 0.37 -2.02 -2.53
H -1.08 2.99 -1.67
C 0.01 -1.00 -2.47
H 3.00 1.57 -0.81
O 3.98 1.83 2.18
H 0.85 -0.35 -2.23
H 0.16 1.96 -0.91
O 3.59 1.93 -0.15
C -2.11 -1.95 -1.70
H -0.40 -0.71 -3.43
H -1.44 1.09 0.94
B 3.26 1.46 1.09
O -0.58 -1.33 -0.10
H 4.69 2.43 1.94
C -0.46 -1.67 2.68
C -0.60 2.01 -1.68
H -1.68 -2.94 -1.59
F -3.18 -1.86 -0.81
C 0.38 -0.66 0.55
N 1.32 0.12 0.10
H -0.12 -2.70 2.70
H 1.79 -0.07 3.37
C 2.05 0.50 1.23

Rotational constants (GHz): 0.676, 0.280, 0.239

COC(=O)c1cccc(/C=C\CF)c1, C11H11FO2

25
COC(=O)c1cccc(/C=C\CF)c1 C11H11FO2
H 1.98 0.08 1.77
C -4.20 0.97 1.00
H -1.84 1.58 -1.87
C 2.59 -1.17 -0.60
C -0.91 0.28 -0.43
C -2.05 0.23 0.51
H 3.13 -1.57 -1.45
C 1.35 -0.44 -0.93
O -2.06 -0.42 1.53
H -4.62 -0.03 1.08
C 3.10 -1.35 0.62
C 1.29 0.29 -2.13
H -3.90 1.31 1.99
C 0.15 1.01 -2.47
F 3.66 -0.49 2.72
C 2.58 -0.82 1.91
H 4.02 -1.92 0.71
O -3.09 0.98 0.11
H 0.21 -1.04 0.80
H -4.93 1.65 0.57
C 0.23 -0.45 -0.10
H 2.14 0.29 -2.79
C -0.95 1.02 -1.62
H 0.12 1.57 -3.39
H 1.99 -1.56 2.45

Rotational constants (GHz): 1.012, 0.386, 0.294

Nc1ccc(C2=C[C@@H](C(F)(F)F)C2)cc1, C11H10F3N

25
Nc1ccc(C2=C[C@@H](C(F)(F)F)C2)cc1 C11H10F3N
H 1.90 -1.40 -3.02
H 0.07 -2.26 -1.62
H -3.26 2.91 2.87
H -1.59 3.32 1.18
F 4.33 -0.97 -2.22
H -3.06 -0.60 2.08
C 3.38 -1.66 -1.56
H 1.99 1.15 -1.72
F 3.57 -2.96 -1.85
C -1.37 -0.50 0.76
C -0.45 0.31 0.10
C -2.44 1.43 1.74
H 1.17 -2.36 -0.23
H 0.16 2.34 -0.24
N -3.47 1.99 2.50
C 1.60 0.17 -1.49
C -1.52 2.25 1.07
C 2.01 -1.20 -1.96
C 0.85 -1.74 -1.07
C -0.54 1.70 0.27
H -1.31 -1.57 0.65
H -3.85 1.38 3.20
C 0.58 -0.29 -0.74
C -2.36 0.05 1.57
F 3.62 -1.51 -0.26

Rotational constants (GHz): 2.090, 0.230, 0.220

CN(C)C1=C[C@@H](O)C1, C6H11NO

19
CN(C)C1=C[C@@H](O)C1 C6H11NO
H 1.48 0.54 -2.04
H 1.60 -1.60 -0.74
H -0.82 2.93 -0.58
H 0.74 -2.22 2.13
H -2.16 -0.92 0.21
C -0.32 -2.20 0.52
H 2.02 1.49 -0.64
H -0.82 -2.97 -0.05
C 1.20 1.35 -1.36
H -1.59 1.74 0.48
H 1.07 2.26 -1.93
C -0.08 -0.25 -0.15
H -1.26 -0.56 1.70
C -1.18 -0.89 0.67
O 0.11 -2.82 1.72
N -0.04 1.00 -0.70
C -0.64 2.08 0.07
H 0.01 2.40 0.90
C 0.68 -1.36 -0.24

Rotational constants (GHz): 4.638, 1.224, 1.055

C[Si](C)(C)C[C@@H](F)CC(=O)O, C7H15FO2Si

26
C[Si](C)(C)C[C@@H](F)CC(=O)O C7H15FO2Si
C -1.02 1.00 2.61
H 1.53 -0.19 -1.01
H -0.82 -0.18 -2.97
H -2.27 -1.79 1.48
H -1.15 -2.26 2.76
O 1.30 2.10 -2.33
H 0.82 -0.68 -3.36
H -2.06 1.20 2.35
H -1.47 0.20 -0.61
H 1.65 -0.84 2.95
C 0.23 -0.03 -2.71
H -0.19 1.36 -0.29
H 0.47 2.68 -4.36
C 1.53 -0.56 1.91
H -0.99 0.69 3.66
F 0.31 -1.78 -1.17
C -0.43 0.30 -0.28
H 2.10 0.36 1.75
C 0.63 1.39 -3.03
H -0.47 1.94 2.53
H 1.97 -1.35 1.30
H -0.80 -2.70 1.09
C 0.49 -0.39 -1.26
C -1.21 -1.92 1.73
O 0.15 1.78 -4.22
Si -0.28 -0.32 1.50

Rotational constants (GHz): 1.597, 0.459, 0.417

CS(=O)(=O)N1CCO[C@@H](C#N)C1, C6H10N2O3S

22
CS(=O)(=O)N1CCO[C@@H](C#N)C1 C6H10N2O3S
H 2.07 -1.60 -0.39
C -0.97 -0.30 -1.06
C -0.59 1.05 -1.64
N 2.03 1.11 -1.96
H -1.07 1.20 -2.61
C 0.88 1.11 -1.84
C -0.88 0.70 1.16
C 1.85 -1.73 0.67
H -0.95 2.85 1.05
C -0.51 2.01 0.51
S 0.11 -1.80 0.88
H -2.07 -0.37 -1.04
N -0.43 -0.38 0.28
H 2.26 -2.67 1.03
O -1.03 2.11 -0.82
O -0.16 -1.80 2.28
H -1.97 0.63 1.29
H 0.57 2.13 0.49
H -0.40 0.60 2.13
H -0.58 -1.12 -1.67
H 2.24 -0.89 1.24
O -0.38 -2.84 0.03

Rotational constants (GHz): 1.408, 0.666, 0.578